Distorted molecules: calculated positions (Å) and forces (kcal/mol/Å, ±0.2); atoms in the order of the SMILES, hydrogens last

**CC(=O)c1cccc(/C=C/P(C)C)c1**

Energy above the relaxed shape: 111.6 kcal/mol

atom  x (Å)   y (Å)   z (Å)   Fx (kcal/mol/Å)  Fy (kcal/mol/Å)  Fz (kcal/mol/Å)
C1    -0.841  3.737   -0.155  80.9             -175.8           -27.3
C2    0.431   3.582   0.754   26.4             118.3            -22.9
O3    0.940   4.678   1.110   -24.3            -45.3            -4.2
C4    1.186   2.363   1.001   -10.6            10.6             24.2
C5    2.333   2.312   1.837   -53.5            -73.2            -16.4
C6    2.758   0.982   2.280   91.6             145.3            34.5
C7    2.340   -0.168  1.819   -107.6           -81.1            -58.7
C8    1.011   -0.094  0.907   101.5            11.2             38.4
C9    0.675   -1.481  0.407   -72.2            111.2            -13.4
C10   -0.406  -1.591  -0.405  12.1             -16.4            -10.8
P11   -0.960  -3.282  -0.796  6.6              14.2             -70.7
C12   -0.878  -3.153  -2.811  53.7             56.4             50.4
C13   -2.719  -3.001  -0.667  34.9             -171.2           64.9
C14   0.496   1.261   0.568   121.4            -142.3           76.9
H15   -0.549  3.126   -1.209  -13.0            43.0             56.5
H16   -1.012  4.689   -0.357  -25.5            92.3             -11.6
H17   -1.596  3.053   0.195   -19.8            12.4             7.1
H18   2.770   3.174   2.260   6.5              18.2             3.5
H19   3.698   1.230   2.914   -35.0            -37.6            -16.5
H20   2.749   -1.213  2.120   -17.6            48.4             -14.3
H21   0.960   -2.254  1.017   27.9             -45.1            19.7
H22   -0.897  -0.702  -0.861  10.5             -15.9            6.6
H23   -1.417  -2.271  -3.170  1.0              6.5              11.3
H24   0.234   -2.949  -3.053  -42.1            -20.4            1.1
H25   -1.367  -3.928  -3.304  -3.6             -44.0            -14.1
H26   -2.878  -3.154  0.379   -13.9            21.7             21.8
H27   -3.284  -3.934  -0.993  23.3             11.7             -1.2
H28   -3.232  -2.342  -1.119  -68.8            130.1            -65.3
H29   -0.230  1.130   -0.075  -91.0            16.8             -69.6

**Fc1ccc(CBS)cc1**

Energy above the relaxed shape: 101.1 kcal/mol

atom  x (Å)   y (Å)   z (Å)   Fx (kcal/mol/Å)  Fy (kcal/mol/Å)  Fz (kcal/mol/Å)
F1    1.978   -3.333  0.235   8.5              -0.8             -9.9
C2    1.162   -2.279  -0.061  65.0             -66.8            30.0
C3    -0.068  -2.415  0.378   -9.0             151.5            -71.3
C4    -0.820  -1.286  0.091   -88.3            33.9             13.3
C5    -0.339  -0.094  -0.472  64.6             62.4             -23.6
C6    -1.096  1.296   -0.710  -90.9            -149.0           179.9
B7    -0.907  2.098   0.702   -57.9            -96.3            -54.2
S8    -0.115  3.503   0.598   60.6             84.8             -68.4
C9    1.089   0.042   -0.805  -234.4           -368.8           182.6
C10   1.729   -1.190  -0.560  111.1            87.6             -57.5
H11   -0.385  -3.209  0.780   -59.0            -133.9           69.9
H12   -1.957  -1.295  0.365   50.0             1.2              -11.6
H13   -0.898  1.654   -1.566  43.3             66.3             -138.6
H14   -2.156  0.784   -0.801  29.7             41.9             6.8
H15   -1.363  1.689   1.662   -9.4             -13.5            24.2
H16   -0.110  3.891   1.787   1.2              20.5             64.6
H17   1.504   0.696   -1.166  168.6            288.2            -150.2
H18   2.878   -1.201  -0.809  -53.8            -9.3             14.1

**CO/C=C/OCc1ccc([N+](=O)[O-])cc1**

Energy above the relaxed shape: 25.4 kcal/mol

atom  x (Å)   y (Å)   z (Å)   Fx (kcal/mol/Å)  Fy (kcal/mol/Å)  Fz (kcal/mol/Å)
C1    2.194   3.415   -1.342  0.1              -0.4             -0.7
O2    1.294   2.426   -1.793  0.5              0.4              -0.4
C3    0.410   1.964   -0.867  -0.1             -0.1             0.6
C4    0.331   2.362   0.408   -0.7             0.2              0.7
O5    -0.571  1.916   1.339   -2.1             8.7              1.5
C6    -1.574  1.039   0.878   34.4             -26.4            14.2
C7    -0.950  -0.425  0.703   -275.1           116.6            -158.3
C8    0.043   -0.854  1.279   176.2            -62.2            107.6
C9    0.465   -2.160  1.075   6.1              -32.3            -8.3
C10   -0.260  -2.964  0.209   18.8             3.5              15.7
N11   0.183   -4.346  -0.013  0.6              0.2              0.6
O12   1.172   -4.728  0.593   0.3              -0.9             -0.1
O13   -0.466  -5.031  -0.791  0.0              0.7              0.3
C14   -1.386  -2.508  -0.457  -20.7            17.8             -9.1
C15   -1.790  -1.197  -0.244  50.1             -17.3            32.0
H16   2.814   3.674   -2.193  -0.1             0.1              0.2
H17   1.659   4.301   -0.993  -0.2             0.2              0.1
H18   2.822   3.032   -0.535  0.2              0.0              0.3
H19   -0.231  1.209   -1.292  -0.5             -0.3             0.0
H20   0.990   3.096   0.842   0.0              -0.2             -0.2
H21   -2.322  1.023   1.671   0.8              -3.1             -0.7
H22   -2.046  1.443   -0.024  4.3              -8.8             -2.5
H23   0.593   -0.203  1.943   4.0              -1.0             2.5
H24   1.337   -2.560  1.569   -0.5             -0.9             -0.8
H25   -1.916  -3.167  -1.125  0.1              -1.3             -0.5
H26   -2.661  -0.818  -0.763  3.2              6.8              5.4

**COC/N=C(/CBr)OC**

Energy above the relaxed shape: 102.7 kcal/mol

atom  x (Å)   y (Å)   z (Å)   Fx (kcal/mol/Å)  Fy (kcal/mol/Å)  Fz (kcal/mol/Å)
C1    -1.876  -0.368  2.894   84.9             -1.2             -97.3
O2    -2.297  0.294   1.636   41.4             -30.2            1.1
C3    -1.344  -0.160  0.459   -217.2           51.8             11.8
N4    -0.173  0.354   0.683   115.5            39.9             -30.3
C5    0.531   0.400   -0.375  73.0             -26.2            -19.1
C6    2.051   0.864   -0.210  -63.6            18.1             -129.1
Br7   3.182   -0.565  -0.203  34.6             -48.8            7.5
O8    0.182   -0.309  -1.581  -10.7            54.8             61.7
C9    0.893   0.025   -2.779  -25.7            -461.2           85.7
H10   -2.534  -0.165  3.629   -42.9            29.3             55.7
H11   -1.938  -1.409  2.686   -2.0             -27.7            0.7
H12   -0.741  -0.197  3.115   -49.3            5.9              -1.6
H13   -1.972  0.500   -0.410  37.8             -56.4            43.6
H14   -1.435  -1.225  0.421   0.7              -15.3            -9.3
H15   2.094   1.373   0.656   6.5              41.9             64.9
H16   2.420   1.490   -1.138  -23.5            -19.0            47.6
H17   1.871   -0.422  -2.597  10.1             8.5              -9.7
H18   0.966   0.843   -2.990  11.0             375.0            -102.3
H19   0.418   -0.803  -3.490  19.6             60.8             18.4

**C#CCC[C@@H](O)[C@H](O)CN**

Energy above the relaxed shape: 61.2 kcal/mol

atom  x (Å)   y (Å)   z (Å)   Fx (kcal/mol/Å)  Fy (kcal/mol/Å)  Fz (kcal/mol/Å)
C1    -1.892  0.367   -3.052  47.2             13.9             30.2
C2    -0.709  0.575   -2.695  -40.1            -12.9            -2.3
C3    0.776   0.839   -2.264  -66.5            -101.5           -57.4
C4    0.984   0.941   -0.843  -89.8            -101.1           51.3
C5    0.579   -0.517  -0.033  81.0             67.5             -108.5
O6    1.551   -1.310  -0.715  -7.6             -94.6            66.9
C7    0.787   -0.487  1.389   -90.8            10.6             15.1
O8    0.631   -1.761  1.889   27.7             -42.8            11.5
C9    -0.379  0.306   2.019   95.9             81.8             81.3
N10   -1.624  -0.308  1.945   9.1              -23.4            -84.6
H11   -2.988  0.261   -3.148  35.2             1.8              -2.7
H12   1.356   -0.048  -2.691  -10.8            36.3             6.9
H13   0.922   1.739   -2.714  30.4             54.9             -35.3
H14   1.959   1.109   -0.674  75.1             19.4             27.7
H15   0.279   1.563   -0.439  -24.3            57.3             25.1
H16   -0.383  -0.876  -0.276  -31.3            -2.3             -9.4
H17   1.525   -2.179  -0.101  10.7             56.8             -52.7
H18   1.668   -0.066  1.702   52.8             18.7             13.3
H19   -0.312  -1.903  1.970   -11.9            -2.1             1.4
H20   -0.322  1.427   1.713   -6.3             -39.3            4.2
H21   0.010   0.343   3.124   -25.1            -0.6             -37.2
H22   -1.933  0.047   1.032   -22.0            -18.2            12.9
H23   -2.232  -0.012  2.624   -38.5            19.8             42.2

**O=C(NCF)Nc1ccc(F)cc1**

Energy above the relaxed shape: 115.0 kcal/mol

atom  x (Å)   y (Å)   z (Å)   Fx (kcal/mol/Å)  Fy (kcal/mol/Å)  Fz (kcal/mol/Å)
O1    -0.278  -2.220  -1.174  -53.1            93.5             -32.5
C2    -0.808  -1.039  -1.295  46.9             -118.2           21.2
N3    -1.821  -0.741  -2.220  -2.8             -247.9           -22.5
C4    -2.398  0.342   -2.576  18.9             184.9            11.3
F5    -3.187  0.920   -1.498  -13.0            -7.6             -2.6
N6    -0.457  -0.077  -0.421  -178.9           57.7             -127.5
C7    0.415   0.018   0.491   97.6             -49.6            84.1
C8    0.333   0.984   1.427   -28.6            108.3            61.1
C9    1.360   1.251   2.369   -29.5            -38.6            18.8
C10   2.307   0.182   2.444   -7.2             224.4            122.2
F11   3.356   0.581   3.324   -19.7            -43.7            -30.5
C12   2.367   -0.562  1.422   209.0            -176.0           27.8
C13   1.452   -0.914  0.608   -103.1           36.0             -83.7
H14   -2.356  -1.808  -2.667  58.1             96.9             50.9
H15   -1.534  1.171   -2.551  -43.2            -28.3            -21.6
H16   -3.041  0.383   -3.455  9.2              -10.0            3.7
H17   -1.200  0.663   -0.404  24.6             -16.2            1.1
H18   -0.573  1.718   1.483   37.8             -32.1            -13.0
H19   1.301   2.080   3.133   1.8              -26.4            -26.3
H20   3.295   -1.296  1.532   -36.4            32.8             -15.1
H21   1.509   -1.608  -0.146  11.6             -40.1            -26.7